Bonds broken and formed (calculated, gas phase, 298.15 K, bond dissociation enthalpies in kcal/mol, from a machine-learned potential, ±0.7 kcal/mol)

CC(=O)Oc1cccc(S(=O)(=O)NCC2CC2)c1 + chlorine (ClCl) → hydrogen chloride (Cl) + CC(=O)Oc1cccc(S(=O)(=O)NCC2(Cl)CC2)c1: ΔH -29.6 kcal/mol
  broken: H-C in CC(=O)Oc1cccc(S(=O)(=O)NCC2CC2)c1 106.6, Cl-Cl in chlorine (ClCl) 57.8
  formed: H-Cl in hydrogen chloride (Cl) 103.0, C-Cl in CC(=O)Oc1cccc(S(=O)(=O)NCC2(Cl)CC2)c1 91.0

CC(=O)c1cccc(S(=O)(=O)NCC(F)(F)F)c1 + chloromethane (CCl) → methane (C) + CC(=O)c1cc(Cl)cc(S(=O)(=O)NCC(F)(F)F)c1: ΔH -3.6 kcal/mol
  broken: H-C in CC(=O)c1cccc(S(=O)(=O)NCC(F)(F)F)c1 113.3, C-Cl in chloromethane (CCl) 83.6
  formed: H-C in methane (C) 104.7, C-Cl in CC(=O)c1cc(Cl)cc(S(=O)(=O)NCC(F)(F)F)c1 95.8

CC(=O)c1cccc(S(=O)(=O)NCN(C)C)c1 + bromine (BrBr) → CC(=O)Br + CN(C)CNS(=O)(=O)c1cccc(Br)c1: ΔH -6.3 kcal/mol
  broken: C-C in CC(=O)c1cccc(S(=O)(=O)NCN(C)C)c1 98.6, Br-Br in bromine (BrBr) 46.0
  formed: C-Br in CC(=O)Br 69.3, C-Br in CN(C)CNS(=O)(=O)c1cccc(Br)c1 81.6